## Geometry (computed, isolated molecules, Å, at the energy minimum)

20
C6H7BN2O4
C 0.5260 0.2538 1.9674
H -1.2253 -2.9782 1.0669
B -0.3517 -1.7785 -0.1664
C 0.9659 0.0499 -1.4266
H -1.7774 1.2754 -0.2879
O 1.7193 -0.6783 -2.0334
H -0.9273 1.7562 1.9718
O -1.3015 -2.0697 0.7640
H -1.0418 -0.4274 -1.6728
O 0.5102 -2.7254 -0.5869
N 1.5653 -0.1749 2.2386
C -0.7875 0.9203 -0.0089
C -0.7647 0.7782 1.5211
O 0.2267 3.1443 -0.0558
N 1.1869 1.3895 -1.1928
C -0.3666 -0.3207 -0.8152
H 2.0183 1.8673 -1.5018
C 0.2261 1.9921 -0.4014
H 1.1443 -2.3693 -1.2256
H -1.5452 0.0953 1.8459
SMILES: N#CC[C@H]1C(=O)NC(=O)[C@H]1B(O)O

29
C10H18S
C -0.3926 -0.8952 0.0655
C -0.6142 -1.4702 1.4634
H -0.7980 1.1313 0.6571
C -0.0313 0.5878 0.0949
C 0.1750 1.2592 -1.2606
H -0.2722 3.2393 -0.4854
H 0.8981 0.6942 0.6641
H -0.7573 1.1873 -1.8266
H 1.4551 1.1063 -2.9975
H 0.4242 -1.4510 -0.3997
H -2.7823 0.8842 -0.5533
H -1.4778 -0.9897 1.9284
C -3.0597 -0.1557 -0.3928
C 1.8245 -1.8300 1.8350
H -0.8461 -2.5306 1.3680
C 0.5075 2.7320 -1.0550
H 0.6177 3.2459 -2.0097
S -1.7999 -1.2799 -1.0198
H 2.2031 0.5465 -1.4995
C 2.8278 -2.2635 1.3259
H 0.7321 -0.2491 2.6523
H -3.2652 -0.3257 0.6617
H 3.7161 -2.6483 0.8905
H 0.3776 -1.8153 3.3435
H 1.4460 2.8403 -0.5073
H 0.9993 -0.4528 -2.3219
H -3.9633 -0.3674 -0.9599
C 1.2695 0.5709 -2.0664
C 0.5865 -1.3009 2.4050
SMILES: C#CCC[C@H](CC(C)C)SC